## Enthalpies of homolysis of NCc1ccc2c(S)c[nH]c2c1 (calculated, gas phase, 298.15 K, from a machine-learned potential, ±2 kJ/mol)

bond: radicals formed, enthalpy of homolysis (kJ/mol)
- C-H: NCc1ccc2c(S)[c][nH]c2c1 + [H] (hydrogen atom), 497
- C-H: NCc1c[c]c2c(S)c[nH]c2c1 + [H] (hydrogen atom), 476
- C-H: NCc1[c]c2[nH]cc(S)c2cc1 + [H] (hydrogen atom), 475
- C-H: NCc1[c]cc2c(S)c[nH]c2c1 + [H] (hydrogen atom), 472
- N-H: [NH]Cc1ccc2c(S)c[nH]c2c1 + [H] (hydrogen atom), 417
- C-C: [CH2]N + Sc1c[nH]c2c[c]ccc12, 400
- C-S: NCc1ccc2[c]c[nH]c2c1 + [SH] (sulfanyl radical), 399
- N-H: NCc1ccc2c(c1)[N]C=C2S + [H] (hydrogen atom), 363
- C-H: N[CH]c1ccc2c(S)c[nH]c2c1 + [H] (hydrogen atom), 335
- S-H: NCc1ccc2c([S])c[nH]c2c1 + [H] (hydrogen atom), 311
- C-N: [NH2] (amino radical) + [CH2]c1ccc2c(S)c[nH]c2c1, 304